**Computed conformers of N#C[C@](O)(C=O)C[C@H]1CO1 (gas phase, atoms numbered as in the SMILES, hydrogens last, machine-learned potential, ±0.4 kJ/mol)**

conformer: shape | relative energy (kJ/mol)
1: C2-C3-O4-H11 -107°; C2-C3-C5-O6 115°; C2-C3-C7-C8 175°; C3-C7-C8-C9 -140°; hydrogen bond O4-H···O6 2.00 Å | 0.00
2: C2-C3-O4-H11 -111°; C2-C3-C5-O6 121°; C2-C3-C7-C8 -64°; C3-C7-C8-C9 93°; hydrogen bond O4-H···O6 2.03 Å | 5.80
3: C2-C3-O4-H11 -109°; C2-C3-C5-O6 120°; C2-C3-C7-C8 177°; C3-C7-C8-C9 94°; hydrogen bond O4-H···O6 2.04 Å | 10.59
4: C2-C3-O4-H11 -175°; C2-C3-C5-O6 -83°; C2-C3-C7-C8 -175°; C3-C7-C8-C9 -81°; hydrogen bond O4-H···O10 2.05 Å | 12.13
5: C2-C3-O4-H11 -113°; C2-C3-C5-O6 123°; C2-C3-C7-C8 53°; C3-C7-C8-C9 96°; hydrogen bond O4-H···O6 2.02 Å | 12.14